Computed reaction enthalpies from bond strengths (gas phase, 298.15 K, bond dissociation enthalpies in kJ/mol, ±2 kJ/mol):

N#CCCl + ClCl -> N#CC(Cl)Cl + Cl
Broken: C-H in N#CCCl 378, Cl-Cl in ClCl 242
Formed: C-Cl in N#CC(Cl)Cl 277, H-Cl in Cl 431
ΔH = 620 - 708 = -88 kJ/mol

CC(=O)NCC=O + C -> CC=O + CNC(C)=O
Broken: C-C in CC(=O)NCC=O 326, C-H in C 438
Formed: C-C in CC=O 353, C-H in CNC(C)=O 392
ΔH = 764 - 745 = 19 kJ/mol

COC(Oc1ccccc1)c1cnc(SC)cn1 + Cl -> Clc1ccccc1 + COC(O)c1cnc(SC)cn1
Broken: C-O in COC(Oc1ccccc1)c1cnc(SC)cn1 423, Cl-H in Cl 431
Formed: C-Cl in Clc1ccccc1 405, O-H in COC(O)c1cnc(SC)cn1 454
ΔH = 854 - 859 = -5 kJ/mol

CN(C)c1csc(C2CC2)n1 + O -> OC1CC1 + CN(C)c1cscn1
Broken: C-C in CN(C)c1csc(C2CC2)n1 480, O-H in O 496
Formed: C-O in OC1CC1 430, C-H in CN(C)c1cscn1 466
ΔH = 976 - 896 = 80 kJ/mol